## Geometry, computed (isolated molecules, Å, at the energy minimum)

36
C12H18N4O2
H -2.8888 1.4984 -1.4093
H -0.5066 -0.3469 3.4332
H -2.1555 3.2083 0.2161
C -2.3396 0.7034 -0.9085
N 0.7649 -1.3992 -2.6501
H -0.9030 2.8510 1.3980
H -0.6292 -2.0874 -1.2873
C 0.4132 0.4526 1.6487
C -0.6843 0.0447 0.6396
C -1.3212 2.5447 0.4417
C 2.0255 -0.9889 -2.8490
O -1.1712 0.4303 -1.6814
C 0.2458 -1.4425 -1.2902
H 0.7214 0.6081 -0.9091
N 2.9548 -0.8393 -1.9307
O 2.4453 -0.7339 -4.0743
C 1.5861 -0.5227 1.6654
C -0.1437 -0.0550 -0.8116
C -1.8142 1.1033 0.4589
H 0.6141 0.9823 3.7288
H 0.7895 1.4199 1.3089
H -2.5756 0.9719 1.2273
H 2.1119 -0.5582 0.7116
H 1.2471 -1.5288 1.9176
C -0.1567 0.6130 3.0533
H -0.5633 2.6919 -0.3276
N 3.8472 -0.3863 -3.8745
N 4.0552 -0.4716 -2.6526
H 1.0047 -1.8865 -0.6517
H -0.9935 1.3103 3.0827
H -2.2872 -3.1560 1.7146
H 0.1086 -1.1585 -3.3739
H -2.9703 -0.1876 -0.8458
C -1.3070 -1.2200 1.0534
H 2.3056 -0.2154 2.4240
C -1.8299 -2.2493 1.4037
SMILES: C#C[C@]1(C(C)C)[C@@H](C)CO[C@@H]1CNc1nnno1

36
C12H18N4O2
H -1.7015 1.1073 0.8209
H -0.2459 2.5701 -0.3091
C -1.2430 -0.6655 1.9313
H 0.1287 -1.8497 -3.1189
H 2.7202 2.2441 0.3759
N -1.9214 -3.1043 -0.9982
H 0.9598 2.3897 -2.4085
C 0.4759 -1.5670 -1.0595
C 1.0371 1.5792 -1.6870
C -0.1705 -0.2038 -0.8806
O -1.8876 -3.2784 -3.1969
C 1.7800 2.7929 0.3904
N -3.0371 -3.7648 -1.4294
H -1.5145 -1.3697 1.1447
C -1.2706 -2.8488 -2.1117
N -3.0938 -3.9006 -2.6628
H 1.9230 3.7293 -0.1496
H -0.4345 2.6866 2.1994
H -1.3840 1.6445 3.2505
C 0.6766 1.9846 -0.2711
H 0.3460 1.3582 3.0686
H 1.5523 3.0338 1.4252
H -1.2525 -0.3388 -0.8299
H 0.3170 -2.1935 -0.1850
H 3.3052 -0.9192 1.9792
H 1.5475 -1.4573 -1.2104
C -0.5588 1.6600 2.5392
H 2.0575 1.1761 -1.7137
H -0.4195 -1.0931 2.5044
C -0.8556 0.7067 1.3890
C 0.3048 0.6117 0.3652
H -2.0999 -0.5703 2.5974
O 0.0916 0.5840 -2.0428
N -0.0730 -2.2550 -2.2199
C 2.4546 -0.4845 1.5149
C 1.4858 0.0056 0.9889
SMILES: C#C[C@@]1(C(C)C)[C@@H](C)CO[C@H]1CNc1nnno1

31
C11H16N4
N 1.1772 -0.0922 -0.3510
H -2.2166 -3.0074 -0.0532
C -2.3140 0.4047 0.5336
C 0.5217 -2.2528 0.7225
H 1.8555 4.0238 -3.6103
N 2.9287 1.4905 -2.0692
H -1.1920 -0.8526 -0.7835
H 2.1091 1.5192 0.6813
C -0.5179 -1.2442 1.1686
H -1.5995 1.2259 0.5091
C -1.6492 -0.9263 0.2043
H -2.7603 0.3739 1.5282
H -3.4673 -1.8487 -0.5185
H 0.3996 -2.6238 -0.2857
H 1.5023 -0.5549 1.7269
H 0.8954 -2.9589 1.4473
C -1.1666 -1.2787 3.7379
N 1.2949 3.0457 -1.8990
H -1.4291 -1.2901 4.7661
H -3.1028 0.6223 -0.1864
C 0.9120 -0.8180 0.8516
C -0.8667 -1.2640 2.5685
C -2.6763 -2.0527 0.2030
H 2.0026 -0.4637 -0.8054
C 1.3791 1.3325 -0.1192
H 3.7397 2.2909 -3.8803
N 2.0578 3.2568 -2.9963
C 3.0172 2.3238 -3.0837
H 0.4407 1.7964 0.1761
C 1.8590 1.9746 -1.3717
H -3.1339 -2.1522 1.1884
SMILES: C#C[C@]1(C(C)C)C[C@H]1NCc1nc[nH]n1